**Conformers, calculated (gas phase, atoms numbered as in the SMILES, hydrogens last, machine-learned potential, ±0.1 kcal/mol)**

N[C@@H](O)[C@@H]1C[C@@H]1OC(F)(F)F:

| conformer | shape | relative energy (kcal/mol) |
| --- | --- | --- |
| 1 | H12-N1-C2-O3 -60°; N1-C2-O3-H15 -176°; N1-C2-C4-C5 -96°; C5-C6-O7-C8 86°; C6-O7-C8-F9 57°; hydrogen bond O3-H···O7 2.11 Å | 0.00 |
| 2 | H12-N1-C2-O3 -59°; N1-C2-O3-H15 -180°; N1-C2-C4-C5 -97°; C5-C6-O7-C8 -169°; C6-O7-C8-F9 58°; hydrogen bond O3-H···O7 2.14 Å | 0.37 |
| 3 | H12-N1-C2-O3 -59°; N1-C2-O3-H15 68°; N1-C2-C4-C5 19°; C5-C6-O7-C8 86°; C6-O7-C8-F9 177°; hydrogen bond N1-H···O7 2.25 Å | 0.50 |
| 4 | H12-N1-C2-O3 67°; N1-C2-O3-H15 44°; N1-C2-C4-C5 168°; C5-C6-O7-C8 -175°; C6-O7-C8-F9 -62° | 0.82 |
| 5 | H12-N1-C2-O3 -59°; N1-C2-O3-H15 174°; N1-C2-C4-C5 162°; C5-C6-O7-C8 180°; C6-O7-C8-F9 174° | 2.39 |

N[C@@H](O)[C@@H]1C[C@H]1OC(F)(F)F:

| conformer | shape | relative energy (kcal/mol) |
| --- | --- | --- |
| 1 | H12-N1-C2-O3 159°; N1-C2-O3-H15 -38°; N1-C2-C4-C5 -80°; C5-C6-O7-C8 155°; C6-O7-C8-F9 58° | 0.00 |
| 2 | H12-N1-C2-O3 64°; N1-C2-O3-H15 -69°; N1-C2-C4-C5 -87°; C5-C6-O7-C8 156°; C6-O7-C8-F9 178° | 0.04 |
| 3 | H12-N1-C2-O3 159°; N1-C2-O3-H15 -38°; N1-C2-C4-C5 -79°; C5-C6-O7-C8 -86°; C6-O7-C8-F9 -57° | 0.23 |
| 4 | H12-N1-C2-O3 -57°; N1-C2-O3-H15 -69°; N1-C2-C4-C5 -87°; C5-C6-O7-C8 -86°; C6-O7-C8-F9 -57° | 0.24 |
| 5 | H12-N1-C2-O3 -65°; N1-C2-O3-H15 -146°; N1-C2-C4-C5 -82°; C5-C6-O7-C8 -86°; C6-O7-C8-F9 -176° | 0.97 |